## Conformers, calculated (gas phase, atoms numbered as in the SMILES, hydrogens last, ±0.1 kcal/mol)

### CC(=O)C#CCCC(=O)Sc1n[nH]nc1C#N

| conformer | shape | relative energy (kcal/mol) |
| --- | --- | --- |
| 1 | C5-C6-C7-C8 69°; C6-C7-C8-O9 38°; C7-C8-S10-C11 -176°; C8-S10-C11-N12 118° | 0.00 |
| 2 | C5-C6-C7-C8 68°; C6-C7-C8-O9 45°; C7-C8-S10-C11 -177°; C8-S10-C11-N12 120° | 0.04 |
| 3 | C5-C6-C7-C8 -60°; C6-C7-C8-O9 118°; C7-C8-S10-C11 -180°; C8-S10-C11-N12 117° | 0.90 |
| 4 | C5-C6-C7-C8 60°; C6-C7-C8-O9 -102°; C7-C8-S10-C11 -175°; C8-S10-C11-N12 -113° | 1.09 |
| 5 | C5-C6-C7-C8 -179°; C6-C7-C8-O9 11°; C7-C8-S10-C11 179°; C8-S10-C11-N12 120° | 1.27 |

### NS(=O)(=O)c1cccc2c1CCOC[C@@H]2Oc1nncs1

| conformer | shape | relative energy (kcal/mol) |
| --- | --- | --- |
| 1 | H22-N1-S2-O3 -21°; N1-S2-C5-C6 -118°; C14-C15-O16-C17 73°; C15-O16-C17-N18 6° | 0.00 |
| 2 | H22-N1-S2-O3 15°; N1-S2-C5-C6 118°; C14-C15-O16-C17 74°; C15-O16-C17-N18 5° | 0.21 |
| 3 | H22-N1-S2-O3 -109°; N1-S2-C5-C6 118°; C14-C15-O16-C17 82°; C15-O16-C17-N18 2° | 0.55 |
| 4 | H22-N1-S2-O3 -3°; N1-S2-C5-C6 1°; C14-C15-O16-C17 73°; C15-O16-C17-N18 6° | 0.76 |
| 5 | H22-N1-S2-O3 131°; N1-S2-C5-C6 -2°; C14-C15-O16-C17 82°; C15-O16-C17-N18 1° | 1.27 |

### NC[C@@H](Cc1c[nH]nn1)[C@@H]1CCCc2cncnc21

| conformer | shape | relative energy (kcal/mol) |
| --- | --- | --- |
| 1 | H20-N1-C2-C3 -50°; N1-C2-C3-C4 175°; C2-C3-C4-C5 -171°; C3-C4-C5-C6 53°; C2-C3-C10-C11 -68° | 0.00 |
| 2 | H20-N1-C2-C3 177°; N1-C2-C3-C4 178°; C2-C3-C4-C5 -73°; C3-C4-C5-C6 -76°; C2-C3-C10-C11 -59° | 0.02 |
| 3 | H20-N1-C2-C3 -79°; N1-C2-C3-C4 -58°; C2-C3-C4-C5 -178°; C3-C4-C5-C6 68°; C2-C3-C10-C11 -79° | 0.09 |
| 4 | H20-N1-C2-C3 -174°; N1-C2-C3-C4 68°; C2-C3-C4-C5 -174°; C3-C4-C5-C6 -126°; C2-C3-C10-C11 83° | 0.97 |

### NC[C@@H](Cc1c[nH]nn1)[C@H]1CCCc2cncnc21

| conformer | shape | relative energy (kcal/mol) |
| --- | --- | --- |
| 1 | H20-N1-C2-C3 85°; N1-C2-C3-C4 -179°; C2-C3-C4-C5 85°; C3-C4-C5-C6 -69°; C2-C3-C10-C11 172° | 0.00 |
| 2 | H20-N1-C2-C3 70°; N1-C2-C3-C4 71°; C2-C3-C4-C5 -175°; C3-C4-C5-C6 85°; C2-C3-C10-C11 -64° | 0.20 |
| 3 | H20-N1-C2-C3 -77°; N1-C2-C3-C4 170°; C2-C3-C4-C5 -172°; C3-C4-C5-C6 85°; C2-C3-C10-C11 144° | 2.25 |
| 4 | H20-N1-C2-C3 -57°; N1-C2-C3-C4 175°; C2-C3-C4-C5 -175°; C3-C4-C5-C6 66°; C2-C3-C10-C11 -54° | 2.41 |
| 5 | H20-N1-C2-C3 -174°; N1-C2-C3-C4 -58°; C2-C3-C4-C5 -171°; C3-C4-C5-C6 79°; C2-C3-C10-C11 -73° | 2.57 |

### C=C(C[C@@]12S[C@@H]1CNC[C@@H]2Oc1conn1)C(C)(C)C

| conformer | shape | relative energy (kcal/mol) |
| --- | --- | --- |
| 1 | C1-C2-C3-C4 20°; C2-C3-C4-S5 -157°; C9-C10-O11-C12 174°; C10-O11-C12-C13 126°; C1-C2-C17-C18 129° | 0.00 |
| 2 | C1-C2-C3-C4 41°; C2-C3-C4-S5 -162°; C9-C10-O11-C12 79°; C10-O11-C12-C13 -175°; C1-C2-C17-C18 -115° | 2.07 |
| 3 | C1-C2-C3-C4 35°; C2-C3-C4-S5 -162°; C9-C10-O11-C12 83°; C10-O11-C12-C13 180°; C1-C2-C17-C18 128° | 2.18 |
| 4 | C1-C2-C3-C4 24°; C2-C3-C4-S5 -159°; C9-C10-O11-C12 80°; C10-O11-C12-C13 -140°; C1-C2-C17-C18 8° | 2.49 |
| 5 | C1-C2-C3-C4 -105°; C2-C3-C4-S5 -175°; C9-C10-O11-C12 75°; C10-O11-C12-C13 -173°; C1-C2-C17-C18 -134° | 3.00 |

### C=C(C[C@@]12S[C@@H]1CNC[C@H]2Oc1conn1)C(C)(C)C

| conformer | shape | relative energy (kcal/mol) |
| --- | --- | --- |
| 1 | C1-C2-C3-C4 -29°; C2-C3-C4-S5 85°; C9-C10-O11-C12 -85°; C10-O11-C12-C13 -4°; C1-C2-C17-C18 112° | 0.00 |
| 2 | C1-C2-C3-C4 85°; C2-C3-C4-S5 -73°; C9-C10-O11-C12 -80°; C10-O11-C12-C13 173°; C1-C2-C17-C18 109° | 1.62 |
| 3 | C1-C2-C3-C4 81°; C2-C3-C4-S5 -69°; C9-C10-O11-C12 -76°; C10-O11-C12-C13 138°; C1-C2-C17-C18 -7° | 2.57 |
| 4 | C1-C2-C3-C4 -15°; C2-C3-C4-S5 77°; C9-C10-O11-C12 -89°; C10-O11-C12-C13 -172°; C1-C2-C17-C18 107° | 2.98 |